Computed positions (Å), a relaxed molecule. Atoms in the order of the SMILES, hydrogens last

OB(O)/C=C/C1CCC1:

Double bond: C4=C5

O1: at (1.312, 3.812, 0.151)
B2: at (0.264, 2.930, 0.095)
O3: at (-0.978, 3.445, -0.132)
C4: at (0.434, 1.397, 0.276)
C5: at (-0.610, 0.556, 0.256)
C6: at (-0.547, -0.922, 0.414)
C7: at (0.802, -1.672, 0.386)
C8: at (0.089, -2.821, -0.358)
C9: at (-1.004, -1.812, -0.774)
H10: at (2.151, 3.385, 0.322)
H11: at (-0.950, 4.400, -0.218)
H12: at (1.423, 0.970, 0.432)
H13: at (-1.603, 0.973, 0.105)
H14: at (-1.112, -1.216, 1.302)
H15: at (1.287, -1.891, 1.335)
H16: at (1.509, -1.166, -0.272)
H17: at (-0.304, -3.558, 0.341)
H18: at (0.634, -3.331, -1.148)
H19: at (-2.039, -2.145, -0.794)
H20: at (-0.758, -1.333, -1.721)